**Heats of reaction (computed, gas phase, 298.15 K, from a machine-learned potential, ±0.6 kcal/mol)**

reaction: heat of reaction (kcal/mol) | Gibbs energy of reaction (kcal/mol)
CC1CCC(C#N)CC1 + O (water) -> CC1CCC(C(N)=O)CC1: -16.3 | -5.7